**Reaction energies, computed (gas phase, 298.15 K, from a machine-learned potential, ±3 kJ/mol)**

reaction	reaction enthalpy (kJ/mol)
COC(=O)CC(=O)N(C)CS + water, O = CNCS + COC(=O)CC(=O)O	25
COC(=O)CC(=O)N(C)CS + methane, C = CC(=O)N(C)CS + methyl acetate, COC(C)=O	0
COC(=O)CC(=O)N(C)CS + water, O = CN(CS)C(=O)CC(=O)O + methanol, CO	15
COC(=O)CC(=O)N(C)CS + methane, C = CCC(=O)OC + CN(C=O)CS	18
COC(=O)CC(=O)N(C)CS + chlorine, ClCl = COC(=O)CC(=O)N(C)C(S)Cl + hydrogen chloride, Cl	-114
COC(=O)CC(=O)N(C)CS + chlorine, ClCl = CN(CS)C(=O)CC(=O)OCCl + hydrogen chloride, Cl	-116